Conformers, computed (isolated molecules, atoms numbered as in the SMILES, hydrogens last, ±0.1 kcal/mol):

CO[C@]12[C@H](CCC[C@@H]1S(N)(=O)=O)CC[C@@H](CN)[C@H]2C(C)C:

| conformer | shape | relative energy (kcal/mol) |
| --- | --- | --- |
| 1 | C1-O2-C3-C4 -167°; C7-C8-S9-N10 -47°; C8-S9-N10-H33 -124°; C14-C15-C16-N17 -176°; C15-C16-N17-H42 45°; O2 on C3 axial; C18 on C3 equatorial; C13 on C4 axial; S9 on C8 equatorial; O2 on C3 equatorial; C8 on C3 axial; C5 on C4 equatorial; C16 on C15 equatorial; C19 on C18 axial | 0.00 |
| 2 | C1-O2-C3-C4 10°; C7-C8-S9-N10 151°; C8-S9-N10-H33 76°; C14-C15-C16-N17 -65°; C15-C16-N17-H42 -166°; O2 on C3 equatorial; C18 on C3 axial; C13 on C4 equatorial; S9 on C8 axial; O2 on C3 axial; C8 on C3 equatorial; C5 on C4 axial; C16 on C15 axial; C19 on C18 equatorial; hydrogen bond N10-H···O2 2.29 Å | 1.10 |
| 3 | C1-O2-C3-C4 15°; C7-C8-S9-N10 158°; C8-S9-N10-H33 42°; C14-C15-C16-N17 -158°; C15-C16-N17-H42 -82°; O2 on C3 equatorial; C18 on C3 axial; C13 on C4 equatorial; S9 on C8 axial; O2 on C3 axial; C8 on C3 equatorial; C5 on C4 axial; C16 on C15 axial; C19 on C18 equatorial; hydrogen bond N10-H···O2 2.09 Å | 2.36 |
| 4 | C1-O2-C3-C4 -27°; C7-C8-S9-N10 -54°; C8-S9-N10-H33 -85°; C14-C15-C16-N17 -167°; C15-C16-N17-H42 -56° | 3.07 |
| 5 | C1-O2-C3-C4 -171°; C7-C8-S9-N10 161°; C8-S9-N10-H33 98°; C14-C15-C16-N17 -67°; C15-C16-N17-H42 -168°; O2 on C3 equatorial; C18 on C3 axial; C13 on C4 equatorial; S9 on C8 axial; O2 on C3 axial; C8 on C3 equatorial; C5 on C4 axial; C16 on C15 axial; C19 on C18 equatorial | 3.67 |

CO[C@]12[C@H](CCC[C@@H]1S(N)(=O)=O)CC[C@@H](CN)[C@@H]2C(C)C:

| conformer | shape | relative energy (kcal/mol) |
| --- | --- | --- |
| 1 | C1-O2-C3-C4 -168°; C7-C8-S9-N10 161°; C8-S9-N10-H33 99°; C14-C15-C16-N17 -170°; C15-C16-N17-H42 -180°; O2 on C3 equatorial; C18 on C3 axial; C13 on C4 equatorial; S9 on C8 axial; O2 on C3 axial; C8 on C3 equatorial; C5 on C4 axial; C16 on C15 axial; C19 on C18 axial | 0.00 |
| 2 | C1-O2-C3-C4 -46°; C7-C8-S9-N10 173°; C8-S9-N10-H33 90°; C14-C15-C16-N17 -59°; C15-C16-N17-H42 77° | 1.61 |
| 3 | C1-O2-C3-C4 -173°; C7-C8-S9-N10 44°; C8-S9-N10-H33 126°; C14-C15-C16-N17 -165°; C15-C16-N17-H42 59°; O2 on C3 equatorial; C18 on C3 axial; C13 on C4 equatorial; S9 on C8 axial; O2 on C3 axial; C8 on C3 equatorial; C5 on C4 axial; C16 on C15 axial; C19 on C18 axial | 1.65 |
| 4 | C1-O2-C3-C4 -52°; C7-C8-S9-N10 -74°; C8-S9-N10-H33 -55°; C14-C15-C16-N17 -58°; C15-C16-N17-H42 174°; hydrogen bond N10-H···O2 2.12 Å | 2.33 |
| 5 | C1-O2-C3-C4 -49°; C7-C8-S9-N10 58°; C8-S9-N10-H33 122°; C14-C15-C16-N17 63°; C15-C16-N17-H42 -60° | 2.60 |

CO[C@]12[C@@H](CCCC[C@H]1F)[C@@H]1CCCCN[C@H]12:

| conformer | shape | relative energy (kcal/mol) |
| --- | --- | --- |
| 1 | C1-O2-C3-C4 -179° | 0.00 |
| 2 | C1-O2-C3-C4 -177° | 1.06 |
| 3 | C1-O2-C3-C4 179° | 2.80 |
| 4 | C1-O2-C3-C4 -164° | 3.13 |
| 5 | C1-O2-C3-C4 -48° | 3.21 |